Proton affinities of CC1CC(C=O)C1 (calculated, gas phase, 298.15 K, ±0.4 kcal/mol):

| ion formed | atom | proton affinity (kcal/mol) |
| --- | --- | --- |
| CC1CC(C=[OH+])C1 | O | 193.8 |